Geometry (computed, isolated molecules, Å, at the energy minimum)

C=C(C)C=C=CCC(=O)OC, C9H12O2

23
C=C(C)C=C=CCC(=O)OC C9H12O2
H 3.755 -2.946 1.158
H -3.958 1.396 -1.129
C 1.575 0.262 0.337
O -2.741 1.836 0.495
O -1.493 2.153 -1.344
H 0.027 -2.109 -0.358
C 0.834 1.289 0.014
C 2.941 -3.117 0.468
H 1.062 -1.648 -1.693
C -1.576 1.905 -0.169
H 1.107 1.904 -0.836
C -3.896 2.106 -0.309
H -4.744 2.000 0.357
C 2.312 -0.778 0.660
C 0.979 -2.326 -0.844
H 2.817 -4.115 0.074
H 3.123 -0.644 1.368
H -0.681 0.917 1.498
H -3.847 3.113 -0.713
H -0.258 2.606 1.304
H 0.959 -3.350 -1.210
C 2.115 -2.124 0.110
C -0.411 1.669 0.761

Rotational constants (GHz): 2.587, 0.405, 0.382

C=C(C)C=C=CCC1CC1, C10H14

24
C=C(C)C=C=CCC1CC1 C10H14
H -0.400 -1.931 -0.762
C -1.545 3.144 -2.570
C 0.541 2.062 -1.754
C -1.229 -0.041 -0.819
C -0.943 2.120 -1.951
H 2.273 -1.551 3.420
H 1.026 2.927 -2.201
C -0.467 -1.101 1.297
H -2.618 3.166 -2.700
H 0.923 -3.474 1.397
H 0.786 2.031 -0.691
C 1.395 -1.919 2.912
H -0.975 3.976 -2.958
H 2.597 -2.776 1.244
H 0.602 -2.258 3.561
H -2.816 1.056 -1.576
C -0.708 -1.061 -0.190
H 1.636 -0.475 1.262
C 0.996 -1.271 1.619
H -1.018 -1.941 1.730
H 0.953 1.156 -2.200
C 1.589 -2.651 1.609
C -1.742 1.004 -1.433
H -0.856 -0.190 1.752

Rotational constants (GHz): 3.556, 0.491, 0.460

C=C(C)C=C=CCCC#N, C9H11N

21
C=C(C)C=C=CCCC#N C9H11N
H -1.029 2.409 -2.534
C -0.750 1.604 -1.856
H -2.741 1.009 -1.288
H 3.299 -1.615 0.922
H -0.033 0.586 1.895
C -0.452 2.203 -0.554
H 0.163 1.146 -2.237
C 1.325 -0.947 1.273
C -1.871 0.571 -1.779
C -0.298 -0.957 -0.585
H 0.741 -0.291 3.222
H 2.931 -1.037 2.641
C 0.900 -1.213 -0.106
H -2.256 -1.461 -0.993
H -0.557 -1.046 2.284
H 1.632 -1.669 -0.765
H -2.179 0.327 -2.797
C 0.314 -0.392 2.227
C -1.484 -0.703 -1.074
N -0.245 2.691 0.473
C 2.588 -1.215 1.632

Rotational constants (GHz): 1.978, 0.871, 0.713

C=C(C)C=C=CCCF, C8H11F

20
C=C(C)C=C=CCCF C8H11F
C 0.081 -0.013 1.683
H -0.212 -0.818 2.348
C 0.837 -0.280 0.650
H -0.111 1.667 2.994
C -1.954 1.413 1.964
F -2.472 0.552 2.924
H -0.055 2.083 1.280
H -0.850 -1.679 -1.188
C 1.919 -1.155 -2.721
H 1.557 -1.424 -3.703
C 1.595 -0.533 -0.395
H -2.339 1.092 0.997
H -2.321 2.413 2.191
C -0.443 1.361 2.000
C 1.071 -0.895 -1.716
H -0.679 -1.248 -2.898
C -0.416 -0.959 -1.883
H 2.989 -1.105 -2.576
H -0.870 0.008 -1.665
H 2.672 -0.480 -0.285

Rotational constants (GHz): 3.927, 0.623, 0.574

C=C(C)C=C=CCCOC, C9H14O

24
C=C(C)C=C=CCCOC C9H14O
H -1.944 0.199 2.899
C 1.897 -1.162 -0.796
C -0.243 -1.272 0.499
C 1.255 -1.405 0.555
H 1.631 -0.165 -1.170
O 1.440 -2.151 -1.692
H -1.673 3.270 -0.124
H 2.990 -1.210 -0.711
H -0.297 2.168 0.050
C -1.384 2.247 0.106
C -2.549 2.686 2.259
H -2.773 3.696 1.946
H -1.790 1.584 -0.659
H 1.523 -2.411 0.884
H 1.672 -1.000 -3.399
C -1.582 0.482 1.917
C -0.919 -0.403 1.204
C -1.872 1.846 1.464
H 3.064 -2.018 -2.970
C 1.971 -1.967 -2.982
H 1.583 -2.763 -3.611
H -2.890 2.376 3.237
H 1.661 -0.696 1.277
H -0.769 -1.932 -0.182

Rotational constants (GHz): 3.081, 0.478, 0.438

C=C(C)C=C=CCP(C)C, C9H15P

25
C=C(C)C=C=CCP(C)C C9H15P
H -0.817 -0.143 -1.879
C -1.328 -2.102 0.108
H 1.794 2.564 -1.093
C 1.629 3.044 1.913
C -1.672 -2.021 -1.315
P 2.058 1.476 1.057
H 1.272 0.881 -1.159
C -0.799 -1.186 -2.199
H 0.208 2.105 -0.435
C 1.246 1.789 -0.558
H 1.686 -1.547 1.284
C 0.760 -0.981 1.235
H -0.216 0.858 1.744
H 0.566 3.277 1.822
H 0.239 -1.519 -2.143
H 2.208 3.862 1.486
H -1.129 -1.239 -3.234
C -2.741 -2.681 -1.781
H -3.361 -3.276 -1.124
H -3.011 -2.640 -2.826
C -0.278 -1.529 0.658
H 1.019 0.331 2.896
H -1.989 -2.686 0.740
C 0.770 0.396 1.833
H 1.887 2.967 2.969

Rotational constants (GHz): 2.459, 0.468, 0.421